**Reaction enthalpies from bond strengths (calculated, isolated molecules, 298.15 K, bond dissociation enthalpies in kJ/mol, from a machine-learned potential, ±2 kJ/mol)**

CC(=O)CC(=O)C=C(O)Cl + hydrogen chloride, Cl -> CC(=O)CC(=O)Cl + C=C(O)Cl; broken C-C in CC(=O)CC(=O)C=C(O)Cl 462.5, Cl-H in hydrogen chloride, Cl 431.1; formed C-Cl in CC(=O)CC(=O)Cl 347.3, C-H in C=C(O)Cl 479.6; ΔH 893.6 - 826.9 = 66.7 kJ/mol

CC(=O)CC(=O)C=CO + hydrogen fluoride, F -> O=C(F)C=CO + acetone, CC(C)=O; broken C-C in CC(=O)CC(=O)C=CO 340.6, F-H in hydrogen fluoride, F 570.3; formed C-F in O=C(F)C=CO 516.0, C-H in acetone, CC(C)=O 403.2; ΔH 910.9 - 919.2 = -8.3 kJ/mol

CC(=O)CC(O)=CC(=O)CC(F)F + ammonia, N -> CC(=O)CC(O)=CC(N)=O + CC(F)F; broken C-C in CC(=O)CC(O)=CC(=O)CC(F)F 374.9, N-H in ammonia, N 448.6; formed C-N in CC(=O)CC(O)=CC(N)=O 432.4, C-H in CC(F)F 439.0; ΔH 823.5 - 871.4 = -47.9 kJ/mol

CC(=O)CCC(=O)C=CO + bromine, BrBr -> OC=CBr + CC(=O)CCC(=O)Br; broken C-C in CC(=O)CCC(=O)C=CO 454.6, Br-Br in bromine, BrBr 192.5; formed C-Br in OC=CBr 349.7, C-Br in CC(=O)CCC(=O)Br 293.2; ΔH 647.1 - 642.9 = 4.2 kJ/mol